Bond strengths (computed, isolated molecules, 298.15 K, some bonds left out, machine-learned potential, ±2 kJ/mol)

C=CC=CC=CB(O)O:

| bond | radicals formed | bond dissociation enthalpy (kJ/mol) |
| --- | --- | --- |
| B-O | C=CC=CC=C[B]O + [OH] | 617 |
| C-C | [CH]=C + [CH]=CC=CB(O)O | 493 |
| C-B | [CH]=CC=CC=C + O[B]O | 491 |
| C-C | [CH]=CC=C + [CH]=CB(O)O | 487 |
| O-H | C=CC=CC=CB([O])O + [H] | 483 |
| C-H | [CH]=CC=CC=CB(O)O + [H] | 468 |
| C-H | C=CC=CC=[C]B(O)O + [H] | 443 |
| C-H | C=C[C]=CC=CB(O)O + [H] | 434 |
| C-H | C=CC=[C]C=CB(O)O + [H] | 426 |
| C-H | C=[C]C=CC=CB(O)O + [H] | 404 |
| C-H | C=CC=C[C]=CB(O)O + [H] | 393 |

CSC(C)(C)CO:

| bond | radicals formed | bond dissociation enthalpy (kJ/mol) |
| --- | --- | --- |
| O-H | CSC(C)(C)C[O] + [H] | 445 |
| C-H | [CH2]C(C)(CO)SC + [H] | 421 |
| C-O | [CH2]C(C)(C)SC + [OH] | 399 |
| C-H | [CH2]SC(C)(C)CO + [H] | 393 |
| C-H | CSC(C)(C)[CH]O + [H] | 392 |
| C-C | CS[C](C)CO + [CH3] | 354 |
| C-C | CS[C](C)C + [CH2]O | 342 |
| C-S | [CH3] + CC(C)([S])CO | 309 |
| C-S | C[S] + C[C](C)CO | 305 |

C=CNC(C=C)C(=O)O:

| bond | radicals formed | bond dissociation enthalpy (kJ/mol) |
| --- | --- | --- |
| C-H | [CH]=CNC(C=C)C(=O)O + [H] | 473 |
| C-H | [CH]=CC(NC=C)C(=O)O + [H] | 473 |
| C-H | C=[C]C(NC=C)C(=O)O + [H] | 462 |
| C-O | C=CNC([C]=O)C=C + [OH] | 461 |
| C-H | C=[C]NC(C=C)C(=O)O + [H] | 451 |
| C-N | [CH]=C + C=CC([NH])C(=O)O | 428 |
| N-H | C=C[N]C(C=C)C(=O)O + [H] | 364 |
| C-C | C=CN[CH]C(=O)O + [CH]=C | 332 |
| C-H | C=CN[C](C=C)C(=O)O + [H] | 304 |
| C-C | C=C[CH]NC=C + O=[C]O | 294 |
| C-N | C=C[NH] + C=C[CH]C(=O)O | 225 |

OB(O)c1nnc(F)o1:

| bond | radicals formed | bond dissociation enthalpy (kJ/mol) |
| --- | --- | --- |
| B-O | [OH] + O[B]c1nnc(F)o1 | 618 |
| C-F | OB(O)c1nn[c]o1 + [F] | 525 |
| C-B | O[B]O + Fc1nn[c]o1 | 525 |
| O-H | [O]B(O)c1nnc(F)o1 + [H] | 476 |

OCCCCO:

| bond | radicals formed | bond dissociation enthalpy (kJ/mol) |
| --- | --- | --- |
| O-H | [O]CCCCO + [H] | 441 |
| C-H | OC[CH]CCO + [H] | 413 |
| C-O | [OH] + [CH2]CCCO | 402 |
| C-H | O[CH]CCCO + [H] | 400 |
| C-C | [CH2]CO + [CH2]CO | 381 |
| C-C | [CH2]O + [CH2]CCO | 369 |

O=CCOCC=O:

| bond | radicals formed | bond dissociation enthalpy (kJ/mol) |
| --- | --- | --- |
| C-H | O=[C]COCC=O + [H] | 371 |
| C-H | O=C[CH]OCC=O + [H] | 343 |
| C-C | [CH]=O + [CH2]OCC=O | 327 |
| C-O | [CH2]C=O + [O]CC=O | 320 |

OCCC1OCCO1:

| bond | radicals formed | bond dissociation enthalpy (kJ/mol) |
| --- | --- | --- |
| O-H | [O]CCC1OCCO1 + [H] | 446 |
| C-H | OC[CH]C1OCCO1 + [H] | 426 |
| C-O | [OH] + [CH2]CC1OCCO1 | 402 |
| C-H | OCCC1O[CH]CO1 + [H] | 400 |
| C-H | O[CH]CC1OCCO1 + [H] | 393 |
| C-H | OCC[C]1OCCO1 + [H] | 393 |
| C-C | [CH2]O + [CH2]C1OCCO1 | 379 |
| C-C | [CH2]CO + [CH]1OCCO1 | 374 |

CC(C)c1nnnn1C:

| bond | radicals formed | bond dissociation enthalpy (kJ/mol) |
| --- | --- | --- |
| C-C | C[CH]C + Cn1[c]nnn1 | 472 |
| C-H | [CH2]C(C)c1nnnn1C + [H] | 428 |
| C-H | [CH2]n1nnnc1C(C)C + [H] | 407 |
| C-N | CC(C)C1=NN=N[N]1 + [CH3] | 396 |
| C-H | C[C](C)c1nnnn1C + [H] | 375 |
| C-C | [CH3] + C[CH]c1nnnn1C | 330 |